Conformers, computed (isolated molecules, atoms numbered as in the SMILES, hydrogens last, machine-learned potential, ±0.1 kcal/mol)

C[C@@H]1CC[C@](CO)(C(=O)O[C@@H](C(N)=O)C(F)(F)F)[C@@H](S(N)(=O)=O)C1

conformer,shape,relative energy (kcal/mol)
1,C4-C5-C6-O7 179°; C5-C6-O7-H35 -83°; C4-C5-C8-O9 30°; C5-C8-O10-C11 -174°; C8-O10-C11-C12 96°; C1 on C2 equatorial; C6 on C5 equatorial; C8 on C5 axial; S20 on C19 axial; hydrogen bond O7-H···O22 1.94 Å; hydrogen bond N13-H···O7 1.98 Å,0.00
2,C4-C5-C6-O7 -177°; C5-C6-O7-H35 -84°; C4-C5-C8-O9 -133°; C5-C8-O10-C11 179°; C8-O10-C11-C12 75°; C1 on C2 equatorial; C6 on C5 equatorial; C8 on C5 axial; S20 on C19 axial; hydrogen bond O7-H···O22 1.99 Å,3.59
3,C4-C5-C6-O7 58°; C5-C6-O7-H35 -51°; C4-C5-C8-O9 20°; C5-C8-O10-C11 -169°; C8-O10-C11-C12 75°; C1 on C2 equatorial; C6 on C5 equatorial; C8 on C5 axial; S20 on C19 axial; hydrogen bond N21-H···O7 2.03 Å,7.22
4,C4-C5-C6-O7 174°; C5-C6-O7-H35 -85°; C4-C5-C8-O9 25°; C5-C8-O10-C11 -176°; C8-O10-C11-C12 75°; C1 on C2 equatorial; C6 on C5 equatorial; C8 on C5 axial; S20 on C19 axial; hydrogen bond O7-H···O22 1.94 Å,8.14

CC(C)c1cc2cccc([C@@H](CN)[C@@]3(CO)CC[C@H](C)C3)c2cn1

conformer,shape,relative energy (kcal/mol)
1,C1-C2-C4-C5 -121°; C9-C10-C11-C12 130°; C10-C11-C12-N13 -138°; C11-C12-N13-H39 60°; C10-C11-C14-C15 165°; hydrogen bond O16-H···N13 1.85 Å,0.00
2,C1-C2-C4-C5 -118°; C9-C10-C11-C12 -50°; C10-C11-C12-N13 -62°; C11-C12-N13-H39 66°; C10-C11-C14-C15 44°,0.04
3,C1-C2-C4-C5 -119°; C9-C10-C11-C12 129°; C10-C11-C12-N13 -141°; C11-C12-N13-H39 174°; C10-C11-C14-C15 168°; hydrogen bond O16-H···N13 1.88 Å,0.35
4,C1-C2-C4-C5 112°; C9-C10-C11-C12 -54°; C10-C11-C12-N13 -60°; C11-C12-N13-H39 176°; C10-C11-C14-C15 -56°,2.65
5,C1-C2-C4-C5 -119°; C9-C10-C11-C12 -65°; C10-C11-C12-N13 -172°; C11-C12-N13-H39 -176°; C10-C11-C14-C15 37°,3.21

CC(C)c1cc2cccc([C@@H](CN)[C@]3(CO)CC[C@H](C)C3)c2cn1

conformer,shape,relative energy (kcal/mol)
1,C1-C2-C4-C5 119°; C9-C10-C11-C12 129°; C10-C11-C12-N13 -135°; C11-C12-N13-H39 73°; C10-C11-C14-C15 -179°; hydrogen bond O16-H···N13 1.95 Å,0.00
2,C1-C2-C4-C5 -116°; C9-C10-C11-C12 -39°; C10-C11-C12-N13 -63°; C11-C12-N13-H39 63°; C10-C11-C14-C15 157°,1.51
3,C1-C2-C4-C5 -117°; C9-C10-C11-C12 -46°; C10-C11-C12-N13 -63°; C11-C12-N13-H39 65°; C10-C11-C14-C15 -87°,2.95
4,C1-C2-C4-C5 -119°; C9-C10-C11-C12 123°; C10-C11-C12-N13 -55°; C11-C12-N13-H39 67°; C10-C11-C14-C15 -65°,3.16
5,C1-C2-C4-C5 13°; C9-C10-C11-C12 -55°; C10-C11-C12-N13 -65°; C11-C12-N13-H39 175°; C10-C11-C14-C15 44°,3.36

C[C@@H]1CC[C@@H](CO)CCN(C=O)C1

conformer,shape,relative energy (kcal/mol)
1,C4-C5-C6-O7 -174°; C5-C6-O7-H25 -180°; C9-N10-C11-O12 -175°,0.00
2,C4-C5-C6-O7 -64°; C5-C6-O7-H25 177°; C9-N10-C11-O12 5°,0.48
3,C4-C5-C6-O7 -61°; C5-C6-O7-H25 -66°; C9-N10-C11-O12 5°,0.60
4,C4-C5-C6-O7 -60°; C5-C6-O7-H25 177°; C9-N10-C11-O12 -174°,0.72
5,C4-C5-C6-O7 64°; C5-C6-O7-H25 -66°; C9-N10-C11-O12 -180°,1.40

C[C@@H]1CC[C@@H](COCc2nnsn2)C[C@@H]1OCN(C)C

conformer,shape,relative energy (kcal/mol)
1,C4-C5-C6-O7 -174°; C5-C6-O7-C8 -179°; C6-O7-C8-C9 -179°; O7-C8-C9-N10 177°; C14-C15-O16-C17 67°; C1 on C2 equatorial; C6 on C5 equatorial; O16 on C15 axial,0.00
2,C4-C5-C6-O7 65°; C5-C6-O7-C8 -176°; C6-O7-C8-C9 77°; O7-C8-C9-N10 -92°; C14-C15-O16-C17 66°; C1 on C2 equatorial; C6 on C5 equatorial; O16 on C15 axial,1.88
3,C4-C5-C6-O7 -63°; C5-C6-O7-C8 172°; C6-O7-C8-C9 70°; O7-C8-C9-N10 -94°; C14-C15-O16-C17 157°; C1 on C2 axial; C6 on C5 axial; O16 on C15 equatorial,2.99
4,C4-C5-C6-O7 179°; C5-C6-O7-C8 -177°; C6-O7-C8-C9 173°; O7-C8-C9-N10 -79°; C14-C15-O16-C17 71°; C1 on C2 axial; C6 on C5 axial; O16 on C15 equatorial,3.15

C[C@@H]1CC[C@@H](COCc2nnsn2)C[C@H]1OCN(C)C

conformer,shape,relative energy (kcal/mol)
1,C4-C5-C6-O7 176°; C5-C6-O7-C8 81°; C6-O7-C8-C9 -77°; O7-C8-C9-N10 -54°; C14-C15-O16-C17 -85°; C1 on C2 equatorial; C6 on C5 equatorial; O16 on C15 equatorial,0.00
2,C4-C5-C6-O7 -62°; C5-C6-O7-C8 179°; C6-O7-C8-C9 -73°; O7-C8-C9-N10 -77°; C14-C15-O16-C17 -79°; C1 on C2 equatorial; C6 on C5 equatorial; O16 on C15 equatorial,0.45
3,C4-C5-C6-O7 -53°; C5-C6-O7-C8 -69°; C6-O7-C8-C9 -170°; O7-C8-C9-N10 82°; C14-C15-O16-C17 -85°; C1 on C2 equatorial; C6 on C5 equatorial; O16 on C15 equatorial,1.58
4,C4-C5-C6-O7 -174°; C5-C6-O7-C8 -179°; C6-O7-C8-C9 -177°; O7-C8-C9-N10 83°; C14-C15-O16-C17 -71°; C1 on C2 equatorial; C6 on C5 equatorial; O16 on C15 equatorial,2.20
5,C4-C5-C6-O7 -177°; C5-C6-O7-C8 -173°; C6-O7-C8-C9 -73°; O7-C8-C9-N10 93°; C14-C15-O16-C17 70°; C1 on C2 equatorial; C6 on C5 equatorial; O16 on C15 equatorial,2.43